Calculated reaction energies (gas phase, 298.15 K, from a machine-learned potential, ±3 kJ/mol):

reaction: type, reaction enthalpy (kJ/mol), ΔG (kJ/mol)
- O=P(O)(O)OP(=O)(O)OCB(O)O + O = O=P(O)(O)OP(=O)(O)O + OCB(O)O: hydrolysis of the phosphate, 15.6, 9.2
- O=P(O)(O)OP(=O)(O)OCB(O)O + ClCl = O=P(O)(O)OP(=O)(O)OC(Cl)B(O)O + Cl: chlorination of a saturated carbon, -102.9, -100.3